Computed dissociation curves (gas phase, molecules kept rigid in the shapes that they have in contact, zero with the same shapes far apart, from a machine-learned potential, ±0.1 kcal/mol):

**C=CC(=O)CO and acetaldehyde, CC=O, O···C**

| distance (Å) | interaction energy (kcal/mol) |
| --- | --- |
| 2.49 | -2.5 |
| 2.69 | -4.6 |
| 2.89 | -5.0 |
| 3.09 | -4.8 |
| 3.29 | -4.2 |
| 3.59 | -3.3 |
| 3.89 | -2.6 |
| 4.39 | -1.7 |
| 4.89 | -1.1 |
| 5.89 | -0.6 |
| 6.89 | -0.3 |
| 8.89 | -0.2 |

**CC=C=CCl and acetamide, CC(N)=O, Cl···H**

| distance (Å) | interaction energy (kcal/mol) |
| --- | --- |
| 2.32 | -4.7 |
| 2.52 | -6.3 |
| 2.72 | -6.7 |
| 2.92 | -6.5 |
| 3.12 | -5.9 |
| 3.42 | -4.9 |
| 3.72 | -4.0 |
| 4.22 | -2.7 |
| 4.72 | -1.8 |
| 5.72 | -0.9 |
| 6.72 | -0.4 |
| 8.72 | -0.1 |